Reaction enthalpies from bond strengths (computed, gas phase, 298.15 K, bond dissociation enthalpies in kcal/mol, from a machine-learned potential, ±0.6 kcal/mol):

COc1ccc(C=CC(C)=O)cc1 + hydrogen bromide, Br → bromomethane, CBr + COc1ccc(C=CC=O)cc1; broken C-C in COc1ccc(C=CC(C)=O)cc1 83.8, Br-H in hydrogen bromide, Br 87.2; formed C-Br in bromomethane, CBr 70.2, C-H in COc1ccc(C=CC=O)cc1 90.4; ΔH 171.0 - 160.6 = 10.4 kcal/mol